Computed vibrations of C[P@@](C[Si](C)(C)C)[C@H]1C[C@@]([Si](C)(C)C)(S(N)(=O)=O)C1, C12H30NO2PSSi2 (isolated molecules, harmonic)

Harmonic vibrations (cm^-1): 14, 22, 29, 37, 59, 67, 95, 100, 116, 137, 145, 151, 160, 164, 167, 179, 180, 184, 186, 198, 213, 217, 217, 219, 230, 230, 237, 242, 258, 266, 285, 291, 312, 325, 355, 410, 421, 486, 502, 558, 582, 602, 635, 644, 668, 675, 676, 687, 699, 702, 708, 708, 712, 737, 763, 767, 781, 782, 788, 836, 843, 857, 862, 868, 871, 874, 878, 890, 902, 909, 964, 997, 1042, 1051, 1062, 1093, 1098, 1101, 1113, 1175, 1214, 1239, 1262, 1269, 1286, 1287, 1288, 1294, 1295, 1301, 1304, 1321, 1387, 1406, 1453, 1457, 1458, 1459, 1460, 1461, 1464, 1466, 1469, 1470, 1472, 1476, 1479, 1481, 1483, 1495, 1592, 3005, 3023, 3023, 3024, 3026, 3026, 3031, 3032, 3058, 3061, 3068, 3073, 3104, 3106, 3106, 3107, 3108, 3108, 3109, 3109, 3110, 3114, 3114, 3116, 3117, 3132, 3135, 3136, 3530, 3639
Zero-point energy: 255.8 kcal/mol
Entropy at 298.15 K (vibrations below 60 cm^-1 counted as 60): 753.9 J/(mol K)
Rotational constants (GHz): 0.470, 0.144, 0.126